# Conformers (computed, isolated molecules, atoms numbered as in the SMILES, hydrogens last, from a machine-learned potential, ±0.1 kcal/mol)

## COC[C@@]1(N)CC[C@](C)(S(N)(=O)=O)S[C@@H]1OC

| conformer | shape | relative energy (kcal/mol) |
| --- | --- | --- |
| 1 | C1-O2-C3-C4 -177°; O2-C3-C4-N5 59°; C3-C4-N5-H23 -169°; C7-C8-S10-N11 -68°; C8-S10-N11-H32 63° | 0.00 |
| 2 | C1-O2-C3-C4 179°; O2-C3-C4-N5 176°; C3-C4-N5-H23 -176°; C7-C8-S10-N11 -59°; C8-S10-N11-H32 73°; C3 on C4 equatorial; N5 on C4 axial; C9 on C8 axial; S10 on C8 equatorial; O16 on C15 equatorial | 0.18 |
| 3 | C1-O2-C3-C4 -178°; O2-C3-C4-N5 62°; C3-C4-N5-H23 -53°; C7-C8-S10-N11 -61°; C8-S10-N11-H32 127° | 0.25 |
| 4 | C1-O2-C3-C4 83°; O2-C3-C4-N5 -77°; C3-C4-N5-H23 -58°; C7-C8-S10-N11 -57°; C8-S10-N11-H32 -106°; C3 on C4 equatorial; N5 on C4 axial; C9 on C8 axial; S10 on C8 equatorial; O16 on C15 equatorial | 3.07 |

## O=C(/C=C/OC(F)(F)F)OC[C@@H]1CO1

| conformer | shape | relative energy (kcal/mol) |
| --- | --- | --- |
| 1 | O1-C2-C3-C4 1°; C3-C4-O5-C6 -178°; C4-O5-C6-F7 -179°; O1-C2-O10-C11 0°; C2-O10-C11-C12 80° | 0.00 |
| 2 | O1-C2-C3-C4 1°; C3-C4-O5-C6 -180°; C4-O5-C6-F7 60°; O1-C2-O10-C11 1°; C2-O10-C11-C12 86° | 0.07 |
| 3 | O1-C2-C3-C4 0°; C3-C4-O5-C6 179°; C4-O5-C6-F7 60°; O1-C2-O10-C11 0°; C2-O10-C11-C12 -180° | 0.19 |
| 4 | O1-C2-C3-C4 -175°; C3-C4-O5-C6 -180°; C4-O5-C6-F7 -180°; O1-C2-O10-C11 1°; C2-O10-C11-C12 81° | 0.40 |
| 5 | O1-C2-C3-C4 1°; C3-C4-O5-C6 178°; C4-O5-C6-F7 59°; O1-C2-O10-C11 1°; C2-O10-C11-C12 -78° | 0.40 |

## O=C(/C=C\OC(F)(F)F)OC[C@@H]1CO1

| conformer | shape | relative energy (kcal/mol) |
| --- | --- | --- |
| 1 | O1-C2-C3-C4 0°; C3-C4-O5-C6 -178°; C4-O5-C6-F7 -61°; O1-C2-O10-C11 0°; C2-O10-C11-C12 80° | 0.00 |
| 2 | O1-C2-C3-C4 -1°; C3-C4-O5-C6 -178°; C4-O5-C6-F7 61°; O1-C2-O10-C11 1°; C2-O10-C11-C12 84° | 0.08 |
| 3 | O1-C2-C3-C4 175°; C3-C4-O5-C6 -180°; C4-O5-C6-F7 -62°; O1-C2-O10-C11 1°; C2-O10-C11-C12 174° | 0.38 |
| 4 | O1-C2-C3-C4 -176°; C3-C4-O5-C6 178°; C4-O5-C6-F7 -179°; O1-C2-O10-C11 0°; C2-O10-C11-C12 79° | 0.39 |
| 5 | O1-C2-C3-C4 -174°; C3-C4-O5-C6 179°; C4-O5-C6-F7 -180°; O1-C2-O10-C11 0°; C2-O10-C11-C12 -179° | 0.45 |

## COc1ccc(/C(C)=N/O)cc1

| conformer | shape | relative energy (kcal/mol) |
| --- | --- | --- |
| 1 | C1-O2-C3-C4 -179°; C5-C6-C7-C8 -160°; C7-N9-O10-H21 180° | 0.00 |
| 2 | C1-O2-C3-C4 180°; C5-C6-C7-C8 11°; C7-N9-O10-H21 179° | 0.05 |
| 3 | C1-O2-C3-C4 180°; C5-C6-C7-C8 -21°; C7-N9-O10-H21 180° | 0.08 |
| 4 | C1-O2-C3-C4 -178°; C5-C6-C7-C8 -28°; C7-N9-O10-H21 179° | 0.14 |

## c1ccc2c(c1)CCC[C@@H]2CCSc1cn[nH]n1

| conformer | shape | relative energy (kcal/mol) |
| --- | --- | --- |
| 1 | C9-C10-C11-C12 63°; C10-C11-C12-S13 57°; C11-C12-S13-C14 63°; C12-S13-C14-C15 95° | 0.00 |
| 2 | C9-C10-C11-C12 56°; C10-C11-C12-S13 55°; C11-C12-S13-C14 68°; C12-S13-C14-C15 -164° | 0.08 |
| 3 | C9-C10-C11-C12 173°; C10-C11-C12-S13 -61°; C11-C12-S13-C14 -71°; C12-S13-C14-C15 165° | 0.19 |
| 4 | C9-C10-C11-C12 -72°; C10-C11-C12-S13 175°; C11-C12-S13-C14 75°; C12-S13-C14-C15 -176° | 0.22 |
| 5 | C9-C10-C11-C12 72°; C10-C11-C12-S13 68°; C11-C12-S13-C14 -94°; C12-S13-C14-C15 163° | 0.41 |

## COC(=O)C/C=N/CC(F)(F)F

| conformer | shape | relative energy (kcal/mol) |
| --- | --- | --- |
| 1 | C1-O2-C3-O4 0°; O2-C3-C5-C6 172°; C3-C5-C6-N7 -131°; C6-N7-C8-C9 120°; N7-C8-C9-F10 180° | 0.00 |
| 2 | C1-O2-C3-O4 0°; O2-C3-C5-C6 164°; C3-C5-C6-N7 -134°; C6-N7-C8-C9 -128°; N7-C8-C9-F10 61° | 0.26 |
| 3 | C1-O2-C3-O4 1°; O2-C3-C5-C6 32°; C3-C5-C6-N7 120°; C6-N7-C8-C9 123°; N7-C8-C9-F10 60° | 1.06 |